Geometry (computed, isolated molecules, Å, at the energy minimum)

OCC[C@H](O)/C=C\[C@@H]1CO1, C7H12O3:

Rotational constants (GHz): 1.898, 0.960, 0.720

22
C7H12O3
H -0.577 -2.939 2.442
H -1.317 0.023 -0.952
H 2.233 0.024 -2.136
C -0.103 -1.966 2.430
O -1.739 2.002 -1.385
O 0.800 -1.334 -1.529
C -0.850 1.006 -0.882
H 1.078 -1.837 -0.760
H -1.048 -1.382 0.551
H -0.300 2.367 0.737
H -2.550 1.964 -0.874
H 0.198 -1.569 3.392
C -0.259 0.424 1.510
H 0.004 0.846 -2.821
C -0.394 -1.037 1.341
C -0.466 1.314 0.534
H 0.088 0.766 2.478
H 1.771 0.132 -0.436
O 0.854 -1.775 1.384
C 1.390 -0.041 -1.444
H 0.827 2.001 -1.774
C 0.362 1.013 -1.804

OCC[C@H](O)/C=C\c1ccc(Cl)cc1, C11H13ClO2:

Rotational constants (GHz): 1.181, 0.247, 0.221

27
C11H13ClO2
H 4.795 -0.849 -0.780
H -2.715 -0.572 0.686
C 1.778 -0.177 0.663
H -2.506 0.763 -2.042
H -2.774 2.054 0.709
C -1.213 0.617 0.401
H 1.735 1.504 2.033
C 1.835 -2.420 -0.256
H -1.605 2.504 -0.534
C -3.099 1.161 -1.213
H 1.362 -3.374 -0.435
H 3.596 0.943 0.434
C 3.135 -2.202 -0.690
H -3.722 1.973 -1.592
C 3.098 0.003 0.236
Cl 3.979 -3.462 -1.527
H -0.552 2.060 1.922
C 3.779 -0.996 -0.446
C -0.193 1.248 1.299
O -3.923 0.130 -0.661
C 1.101 0.913 1.381
H -4.439 -0.267 -1.364
C -2.182 1.672 -0.124
H -0.701 0.160 -0.456
O -1.888 -0.391 1.149
C 1.162 -1.409 0.421
H 0.160 -1.586 0.788

OCC/C=C/[C@H](O)CO, C6H12O3:

Rotational constants (GHz): 4.078, 0.615, 0.557

21
C6H12O3
H -2.330 -0.603 -1.613
H -1.801 1.009 -2.162
H 0.057 -1.513 0.853
C -0.043 -0.434 0.947
H 1.811 -0.998 2.857
H -0.603 -0.422 3.009
H 0.594 0.152 -3.231
H -0.019 -1.356 -1.495
O -1.468 -0.540 -3.509
C 0.049 0.131 2.329
C 1.481 0.047 2.848
H 2.250 0.622 1.164
H -0.238 1.379 -0.096
C -0.208 -0.278 -1.538
O 2.368 0.847 2.091
O 0.791 0.364 -2.313
H -0.265 1.176 2.332
C -1.567 -0.058 -2.174
C -0.161 0.297 -0.161
H 1.532 0.423 3.867
H -2.232 -0.245 -4.005

OCC/C=C\[C@H](O)Cc1ccccc1, C12H16O2:

Rotational constants (GHz): 0.853, 0.574, 0.419

30
C12H16O2
C -1.620 -1.971 1.237
C 0.689 1.540 -0.321
H -1.026 -2.488 1.999
C 0.124 2.449 2.271
H -1.775 -1.883 -0.892
H -1.491 -3.499 -0.251
H 0.265 -1.528 -3.499
H 2.434 0.654 0.559
C -0.732 2.757 1.219
H -0.605 -0.303 1.249
C 1.543 1.241 0.742
H -0.097 2.794 3.270
C -0.449 2.305 -0.065
C 0.305 -0.343 -1.953
C 1.264 1.691 2.029
H -1.623 3.340 1.400
O 0.520 -0.617 -3.339
H -1.122 2.542 -0.879
H -0.765 -0.259 -1.748
H 0.873 -3.048 0.171
H 1.999 -1.476 -1.166
C 0.916 -1.423 -1.114
C 0.959 1.014 -1.702
H -2.667 -2.212 1.412
H 2.032 0.909 -1.873
C 0.269 -2.325 -0.369
C -1.208 -2.448 -0.153
H 0.574 1.704 -2.453
O -1.521 -0.569 1.379
H 1.937 1.450 2.840